Reaction enthalpies from bond strengths (computed, isolated molecules, 298.15 K, bond dissociation enthalpies in kJ/mol, ±2 kJ/mol):

Nc1c[nH]cc1C=NO + CCl (chloromethane) -> C (methane) + Nc1c[nH]c(Cl)c1C=NO: ΔH -13.3 kJ/mol
  broken: H-C in Nc1c[nH]cc1C=NO 500.3, C-Cl in CCl (chloromethane) 349.7
  formed: H-C in C (methane) 438.0, C-Cl in Nc1c[nH]c(Cl)c1C=NO 425.3

Nc1cc(Br)ccc1C(F)(F)F + CCl (chloromethane) -> CC(F)(F)F + Nc1cc(Br)ccc1Cl: ΔH -27.1 kJ/mol
  broken: C-C in Nc1cc(Br)ccc1C(F)(F)F 466.3, C-Cl in CCl (chloromethane) 349.7
  formed: C-C in CC(F)(F)F 430.4, C-Cl in Nc1cc(Br)ccc1Cl 412.7